**Computed reaction energies (isolated molecules, 298.15 K, ±3 kJ/mol)**

reaction: type, reaction enthalpy (kJ/mol), ΔG (kJ/mol)
C=CN1CCOC(F)C1 + O = CC(O)N1CCOC(F)C1: addition of water to the C=C bond, -49, -1
C=CN1CCOC(F)C1 + Br = FC1CN(CCBr)CCO1: addition of hydrogen bromide to the C=C bond, -48, -5
C=CN1CCOC(N)C1 + Br = NC1CN(CCBr)CCO1: addition of hydrogen bromide to the C=C bond, -48, -6
C=CN1CCOC(N)C1 + C=CC=C = NC1CN(C2CC=CCC2)CCO1: Diels-Alder reaction with 1,3-butadiene, -142, -80
C=CN1CCOC(NC(C)=O)C1 + C = C=CN1CCOC(NC=O)C1 + CC: exchange of groups with methane, 38, 37
C=CN1CCOC(NC(C)=O)C1 + Br = CC(=O)NC1CN(CCBr)CCO1: addition of hydrogen bromide to the C=C bond, -48, -5
C=CN1CCOC(OC)C1 + Br = COC1CN(CCBr)CCO1: addition of hydrogen bromide to the C=C bond, -49, -6
C=CN1CCOC(OC)C1 + O = COC1CN(C(C)O)CCO1: addition of water to the C=C bond, -46, 1
C=CN1CCOC(S(C)(=O)=O)C1 + ClCl = C=CN1CCOC(S(C)(=O)=O)C1Cl + Cl: chlorination of a saturated carbon, -127, -123
C=CN1CCOC(S(C)(=O)=O)C1 + BrBr = CS(=O)(=O)C1CN(C(Br)CBr)CCO1: addition of bromine to the C=C bond, -113, -65
C=CN1CCOC([N+](=O)[O-])C1 + 3 [H][H] = C=CN1CCOC(N)C1 + 2 O: reduction of the nitro group with hydrogen, -461, -448
C=CN1CCOC([N+](=O)[O-])C1 + ClCl = C=CN1CCOC(Cl)([N+](=O)[O-])C1 + Cl: chlorination of a saturated carbon, -111, -108
CC(=O)C1CN(Br)CCO1 + C = CC1CN(Br)CCO1 + CC=O: exchange of groups with methane, 26, 17
CC(=O)C1CN(Br)CCO1 + ClCl = O=C(CCl)C1CN(Br)CCO1 + Cl: chlorination of a saturated carbon, -101, -98
CC(=O)C1CN(C(C)(C)C)CCO1 + C = CC + CC(C)(C)N1CCOC(C=O)C1: exchange of groups with methane, 44, 39
CC(=O)C1CN(C(C)(C)C)CCO1 + [H][H] = CC(O)C1CN(C(C)(C)C)CCO1: hydrogenation of the C=O bond, -69, -31